Reaction energies, computed (isolated molecules, 298.15 K, machine-learned potential, ±3 kJ/mol)

{"reaction": "O=CC1CC(Cc2ccccc2)CCC1=O + chlorine, ClCl = O=CC1CC(Cc2ccccc2)C(Cl)CC1=O + hydrogen chloride, Cl", "heat_of_reaction_kj_per_mol": -133, "delta_g_kj_per_mol": -129, "log10_k": 22.5}
{"reaction": "O=CC1CC(Cc2ccccc2)CCC1=O + hydrogen, [H][H] = O=CC1CC(Cc2ccccc2)CCC1O", "heat_of_reaction_kj_per_mol": -65, "delta_g_kj_per_mol": -28, "log10_k": 5.0}
{"reaction": "O=CC1CC(Cc2ccccc2)CCC1=O + methylamine, CN = CN=C1CCC(Cc2ccccc2)CC1C=O + water, O", "heat_of_reaction_kj_per_mol": -6, "delta_g_kj_per_mol": -1, "log10_k": 0.1}
{"reaction": "O=CC1CC(Cc2ccccc2)CCC1=O + water, O = O=CC1CC(Cc2ccccc2)CCC1(O)O", "heat_of_reaction_kj_per_mol": -40, "delta_g_kj_per_mol": 12, "log10_k": -2.0}
{"reaction": "O=CC1CC(F)CCC1=O + methane, C = formaldehyde, C=O + CC1CC(F)CCC1=O", "heat_of_reaction_kj_per_mol": 35, "delta_g_kj_per_mol": 31, "log10_k": -5.5}
{"reaction": "O=CC1CC(F)CCC1=O + chlorine, ClCl = O=CC1CC(F)C(Cl)CC1=O + hydrogen chloride, Cl", "heat_of_reaction_kj_per_mol": -120, "delta_g_kj_per_mol": -117, "log10_k": 20.5}
{"reaction": "O=CC1CC(F)CCC1=O + water, O = O=CC1CC(F)CCC1(O)O", "heat_of_reaction_kj_per_mol": -40, "delta_g_kj_per_mol": 11, "log10_k": -2.0}
{"reaction": "O=CC1CC(F)CCC1=O + methylamine, CN = CN=CC1CC(F)CCC1=O + water, O", "heat_of_reaction_kj_per_mol": -26, "delta_g_kj_per_mol": -20, "log10_k": 3.4}
{"reaction": "O=CC1CC(O)CCC1=O = O=CC1CC=CCC1=O + water, O", "heat_of_reaction_kj_per_mol": 48, "delta_g_kj_per_mol": -3, "log10_k": 0.5}
{"reaction": "O=CC1CC(O)CCC1=O + hydrogen peroxide, OO = O=C(O)C1CC(O)CCC1=O + water, O", "heat_of_reaction_kj_per_mol": -369, "delta_g_kj_per_mol": -361, "log10_k": 63.3}
{"reaction": "O=CC1CC(O)CCC1=O + hydrogen cyanide, C#N = N#CC(O)C1CC(O)CCC1=O", "heat_of_reaction_kj_per_mol": -53, "delta_g_kj_per_mol": -6, "log10_k": 1.1}
{"reaction": "O=CC1CC(O)CCC1=O + methane, C = formaldehyde, C=O + CC1CC(O)CCC1=O", "heat_of_reaction_kj_per_mol": 40, "delta_g_kj_per_mol": 34, "log10_k": -5.9}
{"reaction": "O=CC1CC(S)CCC1=O + methanol, CO = COC(O)C1CC(S)CCC1=O", "heat_of_reaction_kj_per_mol": -59, "delta_g_kj_per_mol": -3, "log10_k": 0.6}
{"reaction": "O=CC1CC(S)CCC1=O + methanol, CO = COC1(O)CCC(S)CC1C=O", "heat_of_reaction_kj_per_mol": -56, "delta_g_kj_per_mol": 1, "log10_k": -0.2}
{"reaction": "O=CC1CC(S)CCC1=O + chlorine, ClCl = O=CC1C(=O)CCC(S)C1Cl + hydrogen chloride, Cl", "heat_of_reaction_kj_per_mol": -123, "delta_g_kj_per_mol": -120, "log10_k": 20.9}
{"reaction": "O=CC1CC(S)CCC1=O + hydrogen, [H][H] = O=C1CCC(S)CC1CO", "heat_of_reaction_kj_per_mol": -87, "delta_g_kj_per_mol": -49, "log10_k": 8.6}
{"reaction": "O=CC1CC(c2ccccc2)CCC1=O + methanol, CO = COC(O)C1CC(c2ccccc2)CCC1=O", "heat_of_reaction_kj_per_mol": -59, "delta_g_kj_per_mol": -4, "log10_k": 0.6}
{"reaction": "O=CC1CC(c2ccccc2)CCC1=O + methylamine, CN = CN=CC1CC(c2ccccc2)CCC1=O + water, O", "heat_of_reaction_kj_per_mol": -24, "delta_g_kj_per_mol": -19, "log10_k": 3.3}
{"reaction": "O=CC1CC(c2ccccc2)CCC1=O + methanol, CO = COC1(O)CCC(c2ccccc2)CC1C=O", "heat_of_reaction_kj_per_mol": -56, "delta_g_kj_per_mol": 2, "log10_k": -0.4}
{"reaction": "O=CC1CC(c2ccccc2)CCC1=O + hydrogen cyanide, C#N = N#CC1(O)CCC(c2ccccc2)CC1C=O", "heat_of_reaction_kj_per_mol": -64, "delta_g_kj_per_mol": -13, "log10_k": 2.3}
{"reaction": "O=CC1CCC(=O)C(Br)C1 + methanol, CO = COC(O)C1CCC(=O)C(Br)C1", "heat_of_reaction_kj_per_mol": -54, "delta_g_kj_per_mol": 0, "log10_k": -0.1}
{"reaction": "O=CC1CCC(=O)C(Br)C1 + methylamine, CN = CN=CC1CCC(=O)C(Br)C1 + water, O", "heat_of_reaction_kj_per_mol": -25, "delta_g_kj_per_mol": -18, "log10_k": 3.2}
{"reaction": "O=CC1CCC(=O)C(Br)C1 + hydrogen cyanide, C#N = N#CC1(O)CCC(C=O)CC1Br", "heat_of_reaction_kj_per_mol": -58, "delta_g_kj_per_mol": -9, "log10_k": 1.6}
{"reaction": "O=CC1CCC(=O)C(Br)C1 + methylamine, CN = CN=C1CCC(C=O)CC1Br + water, O", "heat_of_reaction_kj_per_mol": -8, "delta_g_kj_per_mol": -2, "log10_k": 0.4}